## Calculated conformers (isolated molecules, atoms numbered as in the SMILES, hydrogens last, from a machine-learned potential, ±0.1 kcal/mol)

### C=C(C)CC(=O)N(C)COC(C)=O

{"conformer": "1", "shape": "C1-C2-C4-C5 -133°; C2-C4-C5-O6 -103°; C4-C5-N7-C8 -175°; C5-N7-C9-O10 -85°; N7-C9-O10-C11 165°", "energy_above_the_lowest_kcal_per_mol": 0.00}
{"conformer": "2", "shape": "C1-C2-C4-C5 14°; C2-C4-C5-O6 -91°; C4-C5-N7-C8 -175°; C5-N7-C9-O10 -90°; N7-C9-O10-C11 131°", "energy_above_the_lowest_kcal_per_mol": 0.67}
{"conformer": "3", "shape": "C1-C2-C4-C5 -8°; C2-C4-C5-O6 102°; C4-C5-N7-C8 -174°; C5-N7-C9-O10 -86°; N7-C9-O10-C11 -180°", "energy_above_the_lowest_kcal_per_mol": 1.33}
{"conformer": "4", "shape": "C1-C2-C4-C5 114°; C2-C4-C5-O6 -5°; C4-C5-N7-C8 173°; C5-N7-C9-O10 79°; N7-C9-O10-C11 179°", "energy_above_the_lowest_kcal_per_mol": 1.74}
{"conformer": "5", "shape": "C1-C2-C4-C5 -7°; C2-C4-C5-O6 102°; C4-C5-N7-C8 13°; C5-N7-C9-O10 -88°; N7-C9-O10-C11 -178°", "energy_above_the_lowest_kcal_per_mol": 2.11}

### CN(C)/C=N/OC(=O)CCl

{"conformer": "1", "shape": "C1-N2-C4-N5 -7°; C4-N5-O6-C7 179°; N5-O6-C7-O8 179°; O6-C7-C9-Cl10 -179°", "energy_above_the_lowest_kcal_per_mol": 0.00}
{"conformer": "2", "shape": "C1-N2-C4-N5 -155°; C4-N5-O6-C7 -166°; N5-O6-C7-O8 -1°; O6-C7-C9-Cl10 -71°", "energy_above_the_lowest_kcal_per_mol": 0.23}
{"conformer": "3", "shape": "C1-N2-C4-N5 155°; C4-N5-O6-C7 167°; N5-O6-C7-O8 175°; O6-C7-C9-Cl10 -75°", "energy_above_the_lowest_kcal_per_mol": 0.45}
{"conformer": "4", "shape": "C1-N2-C4-N5 7°; C4-N5-O6-C7 -178°; N5-O6-C7-O8 1°; O6-C7-C9-Cl10 -179°", "energy_above_the_lowest_kcal_per_mol": 0.48}

### CN(C)/C=N\OC(=O)CCl

{"conformer": "1", "shape": "C1-N2-C4-N5 -9°; C4-N5-O6-C7 177°; N5-O6-C7-O8 -180°; O6-C7-C9-Cl10 -179°", "energy_above_the_lowest_kcal_per_mol": 0.00}
{"conformer": "2", "shape": "C1-N2-C4-N5 -167°; C4-N5-O6-C7 165°; N5-O6-C7-O8 173°; O6-C7-C9-Cl10 -75°", "energy_above_the_lowest_kcal_per_mol": 0.72}
{"conformer": "3", "shape": "C1-N2-C4-N5 -165°; C4-N5-O6-C7 -171°; N5-O6-C7-O8 -173°; O6-C7-C9-Cl10 75°", "energy_above_the_lowest_kcal_per_mol": 0.81}
{"conformer": "4", "shape": "C1-N2-C4-N5 -3°; C4-N5-O6-C7 -175°; N5-O6-C7-O8 2°; O6-C7-C9-Cl10 -37°", "energy_above_the_lowest_kcal_per_mol": 0.82}
{"conformer": "5", "shape": "C1-N2-C4-N5 -166°; C4-N5-O6-C7 172°; N5-O6-C7-O8 -4°; O6-C7-C9-Cl10 177°", "energy_above_the_lowest_kcal_per_mol": 2.07}

### C#CCC(C)(C)F

{"conformer": "1", "shape": "C2-C3-C4-C5 -64°", "energy_above_the_lowest_kcal_per_mol": 0.00}
{"conformer": "2", "shape": "C2-C3-C4-C5 -179°", "energy_above_the_lowest_kcal_per_mol": 1.07}

### CP(C)/C=C\[C@H]1C[C@H]1S(C)(=O)=O

{"conformer": "1", "shape": "C1-P2-C4-C5 -132°; C4-C5-C6-C7 154°; C7-C8-S9-C10 140°", "energy_above_the_lowest_kcal_per_mol": 0.00}
{"conformer": "2", "shape": "C1-P2-C4-C5 -177°; C4-C5-C6-C7 162°; C7-C8-S9-C10 139°", "energy_above_the_lowest_kcal_per_mol": 0.53}
{"conformer": "3", "shape": "C1-P2-C4-C5 -158°; C4-C5-C6-C7 176°; C7-C8-S9-C10 -91°", "energy_above_the_lowest_kcal_per_mol": 1.29}

### CSc1ccc(/N=C\c2ccnnc2S(C)(=O)=O)nc1

{"conformer": "1", "shape": "C1-S2-C3-C4 -177°; C5-C6-N7-C8 78°; N7-C8-C9-C10 58°; N13-C14-S15-C16 8°", "energy_above_the_lowest_kcal_per_mol": 0.00}
{"conformer": "2", "shape": "C1-S2-C3-C4 2°; C5-C6-N7-C8 -75°; N7-C8-C9-C10 -59°; N13-C14-S15-C16 -11°", "energy_above_the_lowest_kcal_per_mol": 0.04}
{"conformer": "3", "shape": "C1-S2-C3-C4 0°; C5-C6-N7-C8 80°; N7-C8-C9-C10 61°; N13-C14-S15-C16 11°", "energy_above_the_lowest_kcal_per_mol": 0.07}
{"conformer": "4", "shape": "C1-S2-C3-C4 91°; C5-C6-N7-C8 80°; N7-C8-C9-C10 59°; N13-C14-S15-C16 7°", "energy_above_the_lowest_kcal_per_mol": 0.13}
{"conformer": "5", "shape": "C1-S2-C3-C4 77°; C5-C6-N7-C8 -106°; N7-C8-C9-C10 -75°; N13-C14-S15-C16 -15°", "energy_above_the_lowest_kcal_per_mol": 0.51}